## Computed deprotonation enthalpies (gas phase, 298.15 K, ±0.6 kcal/mol)

### COC(=O)c1c[nH]c2cc(C)ccc12

ion formed	atom	deprotonation enthalpy (kcal/mol)
COC(=O)c1c[n-]c2cc(C)ccc12	N	338.6

### COC(=O)c1c[nH]c2cc(F)ccc12

ion formed	atom	deprotonation enthalpy (kcal/mol)
COC(=O)c1c[n-]c2cc(F)ccc12	N	334.5

### COC(=O)c1c[nH]c2cc(N)ccc12

ion formed	atom	deprotonation enthalpy (kcal/mol)
COC(=O)c1c[n-]c2cc(N)ccc12	N	340.0
COC(=O)c1c[nH]c2cc([NH-])ccc12	N	363.7

### COC(=O)c1c[nH]c2cc(OC(C)=O)ccc12

ion formed	atom	deprotonation enthalpy (kcal/mol)
COC(=O)c1c[n-]c2cc(OC(C)=O)ccc12	N	333.1
[CH2-]C(=O)Oc1ccc2c(C(=O)OC)c[nH]c2c1	C	359.8

### COC(=O)c1c[nH]c2cc(S)ccc12

ion formed	atom	deprotonation enthalpy (kcal/mol)
COC(=O)c1c[n-]c2cc(S)ccc12	N	333.5
COC(=O)c1c[nH]c2cc([S-])ccc12	S	337.5

### COC(=O)c1c[nH]c2cc(SC)ccc12

ion formed	atom	deprotonation enthalpy (kcal/mol)
COC(=O)c1c[n-]c2cc(SC)ccc12	N	334.0